Tautomers (computed, gas phase, 298.15 K, machine-learned potential, ±2 kJ/mol)

tautomer A: tautomer B, ΔH (A to B) (kJ/mol), ΔG (A to B) (kJ/mol)
CC(O)=NC(Cl)NC(=O)c1ccccc1: CC(=O)NC(Cl)NC(=O)c1ccccc1, -41.9, -47.0
C=C(O)NC(Cl)N=C(O)c1ccccc1: CC(=O)NC(Cl)NC(=O)c1ccccc1, -144.9, -147.9
CC(O)=NC(Cl)N=C(O)c1ccccc1: CC(=O)NC(Cl)NC(=O)c1ccccc1, -86.4, -91.0
CC(=O)NC(Cl)N=C(O)c1ccccc1: CC(=O)NC(Cl)NC(=O)c1ccccc1, -36.3, -39.8
C=CC(C)N=C(O)c1ccccc1: C=CC(C)NC(=O)c1ccccc1, -52.1, -53.5
CC(=O)C(NCN=O)c1nnsn1: CC(=O)C(NC=NO)c1nnsn1, -94.2, -94.8
C=C(O)C(NCN=O)=C1N=NSN1: CC(=O)C(NC=NO)c1nnsn1, -241.8, -243.5
CC(O)=C(NC=NO)c1nnsn1: CC(=O)C(NC=NO)c1nnsn1, -8.2, -11.9
CC(O)=C(N=CN=O)C1=NNSN1: CC(=O)C(NC=NO)c1nnsn1, -222.3, -226.7